Isomers, calculated (isolated molecules, 298.15 K)

C13H11F2NO3S (±1.3 kJ/mol)

| isomer | relative enthalpy (kJ/mol) |
| --- | --- |
| CS(=O)(=O)c1c(/C=N\O)c(C(F)F)cc2ccccc12 | 0 |
| CS(=O)(=O)c1c(/C=N/O)c(C(F)F)cc2ccccc12 | 2 |

C4H9NO3 (±1.5 kJ/mol)

| isomer | relative enthalpy (kJ/mol) |
| --- | --- |
| NCCC(=O)C(O)O | 0 |
| COC(=O)COCN | 23 |

C17H24N4 (±4 kJ/mol)

| isomer | relative enthalpy (kJ/mol) |
| --- | --- |
| C=Cc1ccc(CCn2nnc(CC)n2)c(C(C)(C)C)c1 | 57 |
| NC[C@@H]1CCC[C@H](Cc2cccc3ccnnc23)C[C@H]1N | 7 |
| CC(C)c1cc2ccnnc2nc1CNC1CCCCC1 | 0 |
| CC[N@@]1[C@@H]2N(/C=N/c3ccccc3)CN[C@H]3CCCC[C@]321 | 62 |